# Calculated reaction energies (isolated molecules, 298.15 K, ±3 kJ/mol)

{"reaction": "CN(C)c1[nH]nnc1N + ClCl → CN(CCl)c1[nH]nnc1N + Cl", "reaction_enthalpy_kj_per_mol": -137, "delta_g_kj_per_mol": -134, "log10_k": 23.4}
{"reaction": "C=CC(N=C=O)c1ccncc1 + O → O=C=NC(CCO)c1ccncc1", "reaction_enthalpy_kj_per_mol": -46, "delta_g_kj_per_mol": 1, "log10_k": -0.1}
{"reaction": "C=CC(N=C=O)c1ccncc1 + Br → CC(Br)C(N=C=O)c1ccncc1", "reaction_enthalpy_kj_per_mol": -86, "delta_g_kj_per_mol": -40, "log10_k": 7.0}
{"reaction": "C=CC(N=C=O)c1ccncc1 + Br → O=C=NC(CCBr)c1ccncc1", "reaction_enthalpy_kj_per_mol": -80, "delta_g_kj_per_mol": -33, "log10_k": 5.8}
{"reaction": "C=CC(N=C=O)c1ccncc1 + ClCl → C=CC(N=C=O)c1ccnc(Cl)c1 + Cl", "reaction_enthalpy_kj_per_mol": -130, "delta_g_kj_per_mol": -128, "log10_k": 22.3}
{"reaction": "C=CC(N=C=O)c1ccncc1 + C → C=CC + O=C=NCc1ccncc1", "reaction_enthalpy_kj_per_mol": 19, "delta_g_kj_per_mol": 8, "log10_k": -1.3}
{"reaction": "C=CC(N=C=O)c1ccncc1 + O[N+](=O)[O-] → C=CC(N=C=O)c1ccncc1[N+](=O)[O-] + O", "reaction_enthalpy_kj_per_mol": -111, "delta_g_kj_per_mol": -103, "log10_k": 18.1}
{"reaction": "C=CC(N=C=O)c1ccncc1 + O → CC(O)C(N=C=O)c1ccncc1", "reaction_enthalpy_kj_per_mol": -63, "delta_g_kj_per_mol": -15, "log10_k": 2.7}
{"reaction": "C=CC(N=C=O)c1ccncc1 + ClCl → C=CC(Cl)(N=C=O)c1ccncc1 + Cl", "reaction_enthalpy_kj_per_mol": -117, "delta_g_kj_per_mol": -113, "log10_k": 19.8}
{"reaction": "OC(Cc1ccncc1)c1ccco1 + ClCl → OC(c1ccco1)C(Cl)c1ccncc1 + Cl", "reaction_enthalpy_kj_per_mol": -118, "delta_g_kj_per_mol": -116, "log10_k": 20.3}
{"reaction": "OC(Cc1ccncc1)c1ccco1 + O[N+](=O)[O-] → O=[N+]([O-])c1cc(CC(O)c2ccco2)ccn1 + O", "reaction_enthalpy_kj_per_mol": -121, "delta_g_kj_per_mol": -115, "log10_k": 20.2}
{"reaction": "OC(Cc1ccncc1)c1ccco1 + ClCl → OC(Cc1ccncc1Cl)c1ccco1 + Cl", "reaction_enthalpy_kj_per_mol": -119, "delta_g_kj_per_mol": -116, "log10_k": 20.4}
{"reaction": "OC(Cc1ccncc1)c1ccco1 + C → CC(O)c1ccco1 + Cc1ccncc1", "reaction_enthalpy_kj_per_mol": 14, "delta_g_kj_per_mol": -1, "log10_k": 0.2}
{"reaction": "OC(Cc1ccncc1)c1ccco1 + ClCl → OC(Cl)(Cc1ccncc1)c1ccco1 + Cl", "reaction_enthalpy_kj_per_mol": -134, "delta_g_kj_per_mol": -132, "log10_k": 23.1}
{"reaction": "OC(Cc1ccncc1)c1ccco1 + O[N+](=O)[O-] → O=[N+]([O-])c1ccc(C(O)Cc2ccncc2)o1 + O", "reaction_enthalpy_kj_per_mol": -108, "delta_g_kj_per_mol": -101, "log10_k": 17.6}
{"reaction": "OC(Cc1ccncc1)c1ccco1 → C(=Cc1ccco1)c1ccncc1 + O", "reaction_enthalpy_kj_per_mol": 17, "delta_g_kj_per_mol": -32, "log10_k": 5.7}
{"reaction": "OC(Cc1ccncc1)c1ccco1 → O=C(Cc1ccncc1)c1ccco1 + [H][H]", "reaction_enthalpy_kj_per_mol": 58, "delta_g_kj_per_mol": 20, "log10_k": -3.5}
{"reaction": "C#CCCC=Cc1ccc(C)cc1 + Cl → C#CCCCC(Cl)c1ccc(C)cc1", "reaction_enthalpy_kj_per_mol": -54, "delta_g_kj_per_mol": -6, "log10_k": 1.1}
{"reaction": "C#CCCC=Cc1ccc(C)cc1 + C=CC=C → C#CCCC1CC=CCC1c1ccc(C)cc1", "reaction_enthalpy_kj_per_mol": -156, "delta_g_kj_per_mol": -92, "log10_k": 16.1}
{"reaction": "C#CCCC=Cc1ccc(C)cc1 + ClCl → C#CCCC=Cc1ccc(C)cc1Cl + Cl", "reaction_enthalpy_kj_per_mol": -123, "delta_g_kj_per_mol": -119, "log10_k": 20.9}
{"reaction": "C#CCCC=Cc1ccc(C)cc1 + O → C#CCCC(O)Cc1ccc(C)cc1", "reaction_enthalpy_kj_per_mol": -43, "delta_g_kj_per_mol": 6, "log10_k": -1.0}
{"reaction": "C#CCCC=Cc1ccc(C)cc1 + BrBr → C#CCCC(Br)C(Br)c1ccc(C)cc1", "reaction_enthalpy_kj_per_mol": -113, "delta_g_kj_per_mol": -61, "log10_k": 10.7}
{"reaction": "C#CCCC=Cc1ccc(C)cc1 + O → C#CCCCC(O)c1ccc(C)cc1", "reaction_enthalpy_kj_per_mol": -33, "delta_g_kj_per_mol": 14, "log10_k": -2.5}
{"reaction": "C#CCCC=Cc1ccc(C)cc1 + ClCl → C#CCCC=Cc1ccc(CCl)cc1 + Cl", "reaction_enthalpy_kj_per_mol": -115, "delta_g_kj_per_mol": -110, "log10_k": 19.2}
{"reaction": "C#CCCC=Cc1ccc(C)cc1 + [H][H] → C=CCCC=Cc1ccc(C)cc1", "reaction_enthalpy_kj_per_mol": -166, "delta_g_kj_per_mol": -130, "log10_k": 22.9}
{"reaction": "CCC1CCN(OC)CC1 + ClCl → CCC1CCN(OC)C(Cl)C1 + Cl", "reaction_enthalpy_kj_per_mol": -140, "delta_g_kj_per_mol": -137, "log10_k": 24.0}
{"reaction": "CCC1CCN(OC)CC1 + C → CC + CON1CCC(C)CC1", "reaction_enthalpy_kj_per_mol": 9, "delta_g_kj_per_mol": 6, "log10_k": -1.1}
{"reaction": "CCC1CCN(OC)CC1 + ClCl → CCC1CCN(OCCl)CC1 + Cl", "reaction_enthalpy_kj_per_mol": -137, "delta_g_kj_per_mol": -133, "log10_k": 23.3}